Isomers (calculated, isolated molecules, 298.15 K):

**C6H10O4S (±0.9 kJ/mol)**

isomer: enthalpy above the lowest of these (kJ/mol)
- CO[C@@H]1C(=O)OC[C@@H]1[S@](C)=O: 7.3
- CO[C@@H]1C(=O)OC[C@@H]1[S@@](C)=O: 6.4
- CO[C@@H]1C(=O)OC[C@H]1[S@@](C)=O: 4.4
- CO[C@@H]1C(=O)OC[C@H]1[S@](C)=O: 0.0

**C10H20FOP (±1 kJ/mol)**

- CO[C@@H]1[C@@H](C)[C@H](F)CC[C@@H]1P(C)C: 2.4
- CO[C@@H]1[C@H](C)[C@@H](F)CC[C@H]1P(C)C: 1.0
- CO[C@@H]1[C@@H](C)[C@H](F)CC[C@H]1P(C)C: 0.3
- CO[C@@H]1[C@H](C)[C@@H](F)CC[C@@H]1P(C)C: 0.0

**C10H14N2O3Si (±1.1 kJ/mol)**

- C[Si](C)(C)c1ccc([N+](=O)[O-])c(/C=N\O)c1: 9.4
- C[Si](C)(C)c1ccc([N+](=O)[O-])c(/C=N/O)c1: 0.0

**C6H11N3 (±0.8 kJ/mol)**

- C/N=C(/CC#N)N(C)C: 13.2
- C/N=C(\CC#N)N(C)C: 0.0

**C7H13NO2S (±0.9 kJ/mol)**

- CS(=O)(=O)[N@@]1C[C@H]1C1CCC1: 10.7
- CS(=O)(=O)[N@@]1C[C@@H]1C1CCC1: 0.0

**C12H9FN4O (±1.2 kJ/mol)**

- O/N=C\C(=N/c1ccncn1)c1ccccc1F: 13.0
- O/N=C\C(=N\c1ccncn1)c1ccccc1F: 9.5
- O/N=C/C(=N\c1ccncn1)c1ccccc1F: 4.7
- O/N=C/C(=N/c1ccncn1)c1ccccc1F: 0.0

**C11H16S (±2 kJ/mol)**

- C=CCc1ccc(C(C)(C)C)s1: 77.2
- CSc1ccc(C(C)(C)C)cc1: 15.2
- CS[C@@H](c1ccccc1)C(C)C: 13.8
- CC(C)c1cccc(CCS)c1: 3.7
- CC(C)(CS)Cc1ccccc1: 2.0
- Cc1cccc(C(C)(C)CS)c1: 0.0

**C8H12N4 (±0.9 kJ/mol)**

- C1CC[C@@H]2c3n[nH]nc3N[C@H]2C1: 7.3
- C1CC[C@H]2Nc3n[nH]nc3[C@H]2C1: 0.0